**Computed enthalpies of isomers (gas phase, 298.15 K, ±1.1 kJ/mol)**

**C9H10BNO5**

isomer	relative enthalpy (kJ/mol)
O=[N+]([O-])c1ccc(/C=C/[C@H](O)B(O)O)cc1	0.0
O=[N+]([O-])c1ccc(/C=C\[C@H](O)B(O)O)cc1	6.1

**C13H22F2N4O**

isomer	relative enthalpy (kJ/mol)
NNc1[nH]cc(CC[C@@]2(O)CC[C@@H](C(F)F)CC2)c1N	0.0
NNc1[nH]cc(CC[C@@]2(O)CC[C@H](C(F)F)CC2)c1N	1.1

**C10H15NO3**

isomer	relative enthalpy (kJ/mol)
CC(=O)N[C@H]1CCC(=O)[C@H](C(C)=O)C1	0.0
CC(=O)N[C@H]1CCC(=O)[C@@H](C(C)=O)C1	0.9

**C9H12N6OS**

isomer	relative enthalpy (kJ/mol)
N#C[C@H]1CC[C@@H](NC(=O)Nc2ncns2)CN1	0.0
N#C[C@H]1CC[C@H](NC(=O)Nc2ncns2)CN1	11.9